# Calculated tautomers (isolated molecules, 298.15 K, ±0.02 eV)

| tautomer A | tautomer B | ΔH (A to B) (eV) | ΔG (A to B) (eV) | B at equilibrium (%) |
| --- | --- | --- | --- | --- |
| CC(=O)OC(CN)CO | C=C(O)OC(CN)CO | 1.073 | 1.148 | <1 |
| C=CCOCC=CCC(=O)O | C=CCOCC=CC=C(O)O | 0.930 | 0.890 | <1 |
| COC(=O)C(O)C(=O)OCC=O | COC(O)C(=O)C(=O)OC=CO | 1.107 | 1.086 | <1 |
| COC(=O)C(O)C(=O)OCC=O | COC(O)=C(O)C(=O)OCC=O | 0.646 | 0.655 | <1 |
| COC(=O)C(O)C(=O)OCC=O | COC(=O)C(O)C(=O)OC=CO | 0.287 | 0.313 | <1 |
| COC(=O)C(O)C(=O)OCC=O | COC(=O)C(=O)C(O)OC=CO | 0.983 | 0.998 | <1 |